Geometry (calculated, gas phase, Å, at the energy minimum)

17
C6H9NO
C 1.367 -0.669 -0.090
C -0.291 0.824 2.166
C -2.286 -0.746 -1.948
C 0.090 -0.677 -0.744
O 0.574 1.249 1.131
H 1.801 -1.639 0.109
C -0.987 -0.716 -1.285
H -0.749 -0.135 1.920
H 3.353 0.336 -0.228
H 0.250 0.744 3.109
C 2.285 0.489 -0.237
H -1.061 1.588 2.239
H -2.960 -1.444 -1.454
H -2.179 -1.053 -2.987
H -2.745 0.241 -1.932
H 1.912 1.322 -0.815
N 1.625 0.289 1.046

Structure: CC#C[C@H]1C[N@@]1OC